**Enthalpies of isomers of C13H22O4 (calculated, gas phase, 298.15 K, ±3 kJ/mol)**

isomer,enthalpy above the lowest of these (kJ/mol)
COCO[C@@H]1CCC[C@H](C(C)=O)[C@@]1(C)C(C)=O,77
COC(=O)[C@@H]1CC[C@@H]2C[C@@H](C)C[C@H](OC)[C@H]2O1,60
COC(=O)[C@@H]1C[C@@H](OC)C[C@]2(O)CCCC[C@H]12,0